## Computed effects of one substituent (gas phase, 298.15 K, ±0.02 eV)

### Bond dissociation enthalpy

{"substituent": "methylthio", "molecule": "CSCCCCBr", "product": "CS[CH]CCCBr + [H]", "bond_dissociation_enthalpy_ev": 4.009}
{"substituent": "mercapto", "molecule": "SCCCCBr", "product": "S[CH]CCCBr + [H]", "bond_dissociation_enthalpy_ev": 4.057}
{"substituent": "carbamoyl", "molecule": "NC(=O)CCCCBr", "product": "NC(=O)[CH]CCCBr + [H]", "bond_dissociation_enthalpy_ev": 4.098}
{"substituent": "cyclopropyl", "molecule": "BrCCCCC1CC1", "product": "BrCCC[CH]C1CC1 + [H]", "bond_dissociation_enthalpy_ev": 4.209}
{"substituent": "acetoxy", "molecule": "CC(=O)OCCCCBr", "product": "CC(=O)O[CH]CCCBr + [H]", "bond_dissociation_enthalpy_ev": 4.248}
{"substituent": "benzyl", "molecule": "BrCCCCCc1ccccc1", "product": "BrCCC[CH]Cc1ccccc1 + [H]", "bond_dissociation_enthalpy_ev": 4.301}
{"substituent": "hydroxymethyl", "molecule": "OCCCCCBr", "product": "OC[CH]CCCBr + [H]", "bond_dissociation_enthalpy_ev": 4.309}
{"substituent": "H", "molecule": "CCCCBr", "product": "[CH2]CCCBr + [H]", "bond_dissociation_enthalpy_ev": 4.393}

{"substituent": "vinyl", "molecule": "C=CC(C)(C)COC(C)=O", "product": "C=C[C](C)C + [CH2]OC(C)=O", "bond_dissociation_enthalpy_ev": 3.165}
{"substituent": "cyano", "molecule": "CC(=O)OCC(C)(C)C#N", "product": "[CH2]OC(C)=O + C[C](C)C#N", "bond_dissociation_enthalpy_ev": 3.401}
{"substituent": "nitro", "molecule": "CC(=O)OCC(C)(C)[N+](=O)[O-]", "product": "[CH2]OC(C)=O + C[C](C)[N+](=O)[O-]", "bond_dissociation_enthalpy_ev": 3.584}
{"substituent": "tert-butyl", "molecule": "CC(=O)OCC(C)(C)C(C)(C)C", "product": "[CH2]OC(C)=O + C[C](C)C(C)(C)C", "bond_dissociation_enthalpy_ev": 3.653}
{"substituent": "methoxy", "molecule": "COC(C)(C)COC(C)=O", "product": "CO[C](C)C + [CH2]OC(C)=O", "bond_dissociation_enthalpy_ev": 3.688}
{"substituent": "hydroxy", "molecule": "CC(=O)OCC(C)(C)O", "product": "[CH2]OC(C)=O + C[C](C)O", "bond_dissociation_enthalpy_ev": 3.756}
{"substituent": "methylsulfonyl", "molecule": "CC(=O)OCC(C)(C)S(C)(=O)=O", "product": "[CH2]OC(C)=O + C[C](C)S(C)(=O)=O", "bond_dissociation_enthalpy_ev": 3.780}
{"substituent": "fluoro", "molecule": "CC(=O)OCC(C)(C)F", "product": "[CH2]OC(C)=O + C[C](C)F", "bond_dissociation_enthalpy_ev": 3.855}

### Hydration of the carbonyl group with O

{"substituent": "chloro", "molecule": "O=C(CC1CC1)c1cccc(Cl)c1", "product": "OC(O)(CC1CC1)c1cccc(Cl)c1", "reaction_enthalpy_ev": -0.227}
{"substituent": "acetoxy", "molecule": "CC(=O)Oc1cccc(C(=O)CC2CC2)c1", "product": "CC(=O)Oc1cccc(C(O)(O)CC2CC2)c1", "reaction_enthalpy_ev": -0.210}
{"substituent": "carbamoyl", "molecule": "NC(=O)c1cccc(C(=O)CC2CC2)c1", "product": "NC(=O)c1cccc(C(O)(O)CC2CC2)c1", "reaction_enthalpy_ev": -0.205}
{"substituent": "methylthio", "molecule": "CSc1cccc(C(=O)CC2CC2)c1", "product": "CSc1cccc(C(O)(O)CC2CC2)c1", "reaction_enthalpy_ev": -0.197}
{"substituent": "hydroxymethyl", "molecule": "O=C(CC1CC1)c1cccc(CO)c1", "product": "OCc1cccc(C(O)(O)CC2CC2)c1", "reaction_enthalpy_ev": -0.193}
{"substituent": "hydroxy", "molecule": "O=C(CC1CC1)c1cccc(O)c1", "product": "Oc1cccc(C(O)(O)CC2CC2)c1", "reaction_enthalpy_ev": -0.185}
{"substituent": "amino", "molecule": "Nc1cccc(C(=O)CC2CC2)c1", "product": "Nc1cccc(C(O)(O)CC2CC2)c1", "reaction_enthalpy_ev": -0.183}
{"substituent": "dimethylamino", "molecule": "CN(C)c1cccc(C(=O)CC2CC2)c1", "product": "CN(C)c1cccc(C(O)(O)CC2CC2)c1", "reaction_enthalpy_ev": -0.155}